# Conformers, computed (isolated molecules, atoms numbered as in the SMILES, hydrogens last, ±0.1 kcal/mol)

## COCC#Cc1nnc(S(=O)(=O)c2nonc2N(C)CBr)o1

{"conformer": "1", "shape": "C1-O2-C3-C4 -68°; N8-C9-S10-O11 -152°; C9-S10-C13-N14 120°; N16-C17-N18-C19 -4°; C17-N18-C20-Br21 -73°", "relative_energy_kcal_per_mol": 0.00}
{"conformer": "2", "shape": "C1-O2-C3-C4 -67°; N8-C9-S10-O11 -152°; C9-S10-C13-N14 120°; N16-C17-N18-C19 -4°; C17-N18-C20-Br21 -73°", "relative_energy_kcal_per_mol": 0.17}
{"conformer": "3", "shape": "C1-O2-C3-C4 67°; N8-C9-S10-O11 -16°; C9-S10-C13-N14 5°; N16-C17-N18-C19 158°; C17-N18-C20-Br21 78°", "relative_energy_kcal_per_mol": 0.47}
{"conformer": "4", "shape": "C1-O2-C3-C4 68°; N8-C9-S10-O11 149°; C9-S10-C13-N14 -6°; N16-C17-N18-C19 -157°; C17-N18-C20-Br21 -78°", "relative_energy_kcal_per_mol": 0.52}
{"conformer": "5", "shape": "C1-O2-C3-C4 -179°; N8-C9-S10-O11 -154°; C9-S10-C13-N14 14°; N16-C17-N18-C19 0°; C17-N18-C20-Br21 -72°", "relative_energy_kcal_per_mol": 1.06}

## COC/C(=N/c1cccc2c1[C@H](CO)C2)[C@]1(N)CCCCS1

{"conformer": "1", "shape": "C1-O2-C3-C4 74°; O2-C3-C4-N5 -122°; C4-N5-C6-C7 -81°; C11-C12-C13-O14 67°; C12-C13-O14-H34 -82°; hydrogen bond O14-H···N17 1.94 Å", "relative_energy_kcal_per_mol": 0.00}
{"conformer": "2", "shape": "C1-O2-C3-C4 81°; O2-C3-C4-N5 -9°; C4-N5-C6-C7 -80°; C11-C12-C13-O14 63°; C12-C13-O14-H34 45°; C4 on C16 equatorial; N17 on C16 axial; hydrogen bond N17-H···O14 2.26 Å", "relative_energy_kcal_per_mol": 1.57}
{"conformer": "3", "shape": "C1-O2-C3-C4 -164°; O2-C3-C4-N5 -118°; C4-N5-C6-C7 -77°; C11-C12-C13-O14 75°; C12-C13-O14-H34 -46°; C4 on C16 equatorial; N17 on C16 axial; hydrogen bond N17-H···O2 2.22 Å", "relative_energy_kcal_per_mol": 3.60}
{"conformer": "4", "shape": "C1-O2-C3-C4 71°; O2-C3-C4-N5 -117°; C4-N5-C6-C7 -89°; C11-C12-C13-O14 -49°; C12-C13-O14-H34 -65°; C4 on C16 equatorial; N17 on C16 axial", "relative_energy_kcal_per_mol": 3.81}
{"conformer": "5", "shape": "C1-O2-C3-C4 177°; O2-C3-C4-N5 -81°; C4-N5-C6-C7 113°; C11-C12-C13-O14 -49°; C12-C13-O14-H34 61°; C4 on C16 equatorial; N17 on C16 axial", "relative_energy_kcal_per_mol": 5.65}

## COC/C(=N\c1cccc2c1[C@H](CO)C2)[C@]1(N)CCCCS1

{"conformer": "1", "shape": "C1-O2-C3-C4 -173°; O2-C3-C4-N5 80°; C4-N5-C6-C7 93°; C11-C12-C13-O14 67°; C12-C13-O14-H34 -54°; C4 on C16 equatorial; N17 on C16 axial; hydrogen bond O14-H···N5 2.14 Å", "relative_energy_kcal_per_mol": 0.00}
{"conformer": "2", "shape": "C1-O2-C3-C4 178°; O2-C3-C4-N5 -102°; C4-N5-C6-C7 52°; C11-C12-C13-O14 70°; C12-C13-O14-H34 -50°; C4 on C16 equatorial; N17 on C16 axial; hydrogen bond O14-H···N5 2.10 Å; hydrogen bond N17-H···O2 2.28 Å", "relative_energy_kcal_per_mol": 0.36}
{"conformer": "3", "shape": "C1-O2-C3-C4 172°; O2-C3-C4-N5 -81°; C4-N5-C6-C7 102°; C11-C12-C13-O14 72°; C12-C13-O14-H34 -74°; C4 on C16 equatorial; N17 on C16 axial", "relative_energy_kcal_per_mol": 2.36}
{"conformer": "4", "shape": "C1-O2-C3-C4 73°; O2-C3-C4-N5 -124°; C4-N5-C6-C7 -61°; C11-C12-C13-O14 77°; C12-C13-O14-H34 -45°; C4 on C16 equatorial; N17 on C16 axial; hydrogen bond N17-H···O2 2.14 Å", "relative_energy_kcal_per_mol": 2.84}
{"conformer": "5", "shape": "C1-O2-C3-C4 170°; O2-C3-C4-N5 119°; C4-N5-C6-C7 -93°; C11-C12-C13-O14 67°; C12-C13-O14-H34 66°; C4 on C16 equatorial; N17 on C16 axial", "relative_energy_kcal_per_mol": 3.37}